Bond dissociation enthalpies, computed (gas phase, 298.15 K, machine-learned potential, ±0.5 kcal/mol):

O=C(C=CCS)Cc1ccccc1:

bond: radicals formed | bond dissociation enthalpy (kcal/mol)
- C-S: [CH2]C=CC(=O)Cc1ccccc1 + [SH] | 57.4
- C-C: O=[C]C=CCS + [CH2]c1ccccc1 | 71.4
- C-H: O=C(C=C[CH]S)Cc1ccccc1 + [H] | 78.9
- C-H: O=C([CH]c1ccccc1)C=CCS + [H] | 84.4
- S-H: O=C(C=CC[S])Cc1ccccc1 + [H] | 87.8
- C-C: [CH]=CC(=O)Cc1ccccc1 + [CH2]S | 95.7
- C-C: O=[C]Cc1ccccc1 + [CH]=CCS | 97.2
- C-C: [CH2]C(=O)C=CCS + [c]1ccccc1 | 97.3
- C-H: O=C(C=[C]CS)Cc1ccccc1 + [H] | 108.1
- C-H: O=C([C]=CCS)Cc1ccccc1 + [H] | 108.3
- C-H: O=C(C=CCS)Cc1[c]cccc1 + [H] | 112.5
- C-H: O=C(C=CCS)Cc1c[c]ccc1 + [H] | 112.6
- C-H: O=C(C=CCS)Cc1cc[c]cc1 + [H] | 113.0

O=C(C=CC[N+](=O)[O-])CBr:

- C-N: [CH2]C=CC(=O)CBr + O=[N+][O-] | 41.1
- C-Br: [CH2]C(=O)C=CC[N+](=O)[O-] + [Br] | 61.8
- C-C: O=[C]C=CC[N+](=O)[O-] + [CH2]Br | 81.9
- C-H: O=C(C=C[CH][N+](=O)[O-])CBr + [H] | 83.0
- C-H: O=C([CH]Br)C=CC[N+](=O)[O-] + [H] | 92.5
- C-C: O=[C]CBr + [CH]=CC[N+](=O)[O-] | 95.2
- C-C: [CH]=CC(=O)CBr + [CH2][N+](=O)[O-] | 100.0
- C-H: O=C([C]=CC[N+](=O)[O-])CBr + [H] | 109.3
- C-H: O=C(C=[C]C[N+](=O)[O-])CBr + [H] | 110.2